Conformers, calculated (gas phase, atoms numbered as in the SMILES, hydrogens last, from a machine-learned potential, ±0.004 eV)

**C[C@@H]1CC[C@@H](N(C(=O)c2nnsn2)[C@@H](O)CO)[C@H]1C(F)F**

conformer,shape,energy above the lowest (eV)
1,C4-C5-N6-C7 -137°; C5-N6-C7-O8 -172°; N6-C7-C9-N10 -135°; C5-N6-C14-O15 94°; N6-C14-O15-H32 109°; hydrogen bond O15-H···O17 1.95 Å; hydrogen bond O17-H···O8 1.84 Å,0.000
2,C4-C5-N6-C7 13°; C5-N6-C7-O8 -165°; N6-C7-C9-N10 -112°; C5-N6-C14-O15 79°; N6-C14-O15-H32 105°; hydrogen bond O15-H···O17 1.99 Å; hydrogen bond O17-H···O8 1.84 Å,0.103
3,C4-C5-N6-C7 -136°; C5-N6-C7-O8 175°; N6-C7-C9-N10 110°; C5-N6-C14-O15 137°; N6-C14-O15-H32 54°; hydrogen bond O15-H···O8 1.91 Å,0.185
4,C4-C5-N6-C7 -157°; C5-N6-C7-O8 -3°; N6-C7-C9-N10 -62°; C5-N6-C14-O15 139°; N6-C14-O15-H32 160°; hydrogen bond O15-H···O17 2.17 Å,0.188
5,C4-C5-N6-C7 46°; C5-N6-C7-O8 12°; N6-C7-C9-N10 -134°; C5-N6-C14-O15 93°; N6-C14-O15-H32 57°; hydrogen bond O15-H···N13 2.03 Å,0.232

**C[C@@H]1CC[C@@H](N(C(=O)c2nnsn2)[C@H](O)CO)[C@H]1C(F)F**

conformer,shape,energy above the lowest (eV)
1,C4-C5-N6-C7 -138°; C5-N6-C7-O8 173°; N6-C7-C9-N10 112°; C5-N6-C14-O15 -88°; N6-C14-O15-H32 -105°; hydrogen bond O15-H···O17 1.99 Å; hydrogen bond O17-H···O8 1.84 Å,0.000
2,C4-C5-N6-C7 61°; C5-N6-C7-O8 5°; N6-C7-C9-N10 124°; C5-N6-C14-O15 48°; N6-C14-O15-H32 -162°; hydrogen bond O15-H···O17 2.12 Å,0.038
3,C4-C5-N6-C7 -176°; C5-N6-C7-O8 174°; N6-C7-C9-N10 67°; C5-N6-C14-O15 -113°; N6-C14-O15-H32 -64°; hydrogen bond O15-H···O8 2.01 Å,0.095
4,C4-C5-N6-C7 39°; C5-N6-C7-O8 19°; N6-C7-C9-N10 48°; C5-N6-C14-O15 72°; N6-C14-O15-H32 68°; hydrogen bond O15-H···N10 2.14 Å,0.097
5,C4-C5-N6-C7 54°; C5-N6-C7-O8 0°; N6-C7-C9-N10 128°; C5-N6-C14-O15 49°; N6-C14-O15-H32 -97°; hydrogen bond O15-H···O17 2.08 Å,0.133

**C[C@@H]1CC[C@H](N(C)C(=O)[C@@H](Nc2snnc2Br)c2nnco2)S1**

conformer,shape,energy above the lowest (eV)
1,C4-C5-N6-C7 -50°; C5-N6-C8-O9 177°; N6-C8-C10-N11 161°; C8-C10-N11-C12 165°; C10-N11-C12-S13 -134°; hydrogen bond N11-H···O9 2.02 Å,0.000
2,C4-C5-N6-C7 -59°; C5-N6-C8-O9 2°; N6-C8-C10-N11 153°; C8-C10-N11-C12 -70°; C10-N11-C12-S13 -25°,0.006
3,C4-C5-N6-C7 -71°; C5-N6-C8-O9 -7°; N6-C8-C10-N11 173°; C8-C10-N11-C12 177°; C10-N11-C12-S13 14°,0.083
4,C4-C5-N6-C7 -51°; C5-N6-C8-O9 -5°; N6-C8-C10-N11 156°; C8-C10-N11-C12 169°; C10-N11-C12-S13 -135°; hydrogen bond N11-H···O9 2.06 Å,0.122

**C[C@@H]1CC[C@H](N(C)C(=O)[C@H](Nc2snnc2Br)c2nnco2)S1**

conformer,shape,energy above the lowest (eV)
1,C4-C5-N6-C7 -51°; C5-N6-C8-O9 -172°; N6-C8-C10-N11 47°; C8-C10-N11-C12 53°; C10-N11-C12-S13 3°,0.000
2,C4-C5-N6-C7 -50°; C5-N6-C8-O9 -174°; N6-C8-C10-N11 47°; C8-C10-N11-C12 59°; C10-N11-C12-S13 -4°,0.013
3,C4-C5-N6-C7 -66°; C5-N6-C8-O9 -1°; N6-C8-C10-N11 -152°; C8-C10-N11-C12 72°; C10-N11-C12-S13 26°,0.016
4,C4-C5-N6-C7 -67°; C5-N6-C8-O9 -1°; N6-C8-C10-N11 -157°; C8-C10-N11-C12 -164°; C10-N11-C12-S13 133°; hydrogen bond N11-H···O9 2.04 Å,0.025
5,C4-C5-N6-C7 -55°; C5-N6-C8-O9 -176°; N6-C8-C10-N11 -71°; C8-C10-N11-C12 162°; C10-N11-C12-S13 -23°,0.068

**C[C@@H]1CC[C@H](N(C)C)[C@@H](N)[C@@H](S(N)(=O)=O)CC1**

conformer,shape,energy above the lowest (eV)
1,C4-C5-N6-C7 -63°; C5-C9-N10-H34 -143°; C9-C11-S12-N13 84°; C11-S12-N13-H37 162°; hydrogen bond N10-H···N6 2.20 Å; hydrogen bond N13-H···N10 2.26 Å,0.000
2,C4-C5-N6-C7 -54°; C5-C9-N10-H34 -59°; C9-C11-S12-N13 70°; C11-S12-N13-H37 -48°; hydrogen bond N13-H···N10 2.12 Å,0.017
3,C4-C5-N6-C7 76°; C5-C9-N10-H34 -25°; C9-C11-S12-N13 -38°; C11-S12-N13-H37 -150°; hydrogen bond N10-H···N6 2.16 Å,0.025
4,C4-C5-N6-C7 -56°; C5-C9-N10-H34 -48°; C9-C11-S12-N13 75°; C11-S12-N13-H37 -79°; hydrogen bond N13-H···N10 2.29 Å,0.027
5,C4-C5-N6-C7 57°; C5-C9-N10-H34 -176°; C9-C11-S12-N13 -177°; C11-S12-N13-H37 114°,0.068

**C[C@@H]1CC[C@H](N(C)C)[C@H](N)[C@@H](S(N)(=O)=O)CC1**

conformer,shape,energy above the lowest (eV)
1,C4-C5-N6-C7 60°; C5-C9-N10-H34 46°; C9-C11-S12-N13 -167°; C11-S12-N13-H37 112°; hydrogen bond N10-H···O14 2.18 Å,0.000
2,C4-C5-N6-C7 60°; C5-C9-N10-H34 167°; C9-C11-S12-N13 73°; C11-S12-N13-H37 112°; hydrogen bond N10-H···O15 2.16 Å,0.006
3,C4-C5-N6-C7 -72°; C5-C9-N10-H34 171°; C9-C11-S12-N13 -168°; C11-S12-N13-H37 115°; hydrogen bond N10-H···O15 2.23 Å,0.079
4,C4-C5-N6-C7 -73°; C5-C9-N10-H34 174°; C9-C11-S12-N13 -50°; C11-S12-N13-H37 120°,0.122